Reaction enthalpies from bond strengths, computed (isolated molecules, 298.15 K, bond dissociation enthalpies in kcal/mol, from a machine-learned potential, ±0.5 kcal/mol)

NCC(Cc1ccncc1)[N+](=O)[O-] + S -> Sc1ccncc1 + CC(CN)[N+](=O)[O-]
Broken: C-C in NCC(Cc1ccncc1)[N+](=O)[O-] 103.4, S-H in S 90.9
Formed: C-S in Sc1ccncc1 87.6, C-H in CC(CN)[N+](=O)[O-] 102.8
ΔH = 194.3 - 190.4 = 3.9 kcal/mol

NCC(Cl)C[SiH3] + BrBr -> NBr + [SiH3]CC(Cl)CBr
Broken: N-C in NCC(Cl)C[SiH3] 86.2, Br-Br in BrBr 46.0
Formed: N-Br in NBr 52.1, C-Br in [SiH3]CC(Cl)CBr 70.0
ΔH = 132.2 - 122.1 = 10.1 kcal/mol